Computed bonds broken and formed (gas phase, 298.15 K, bond dissociation enthalpies in kcal/mol, from a machine-learned potential, ±0.6 kcal/mol)

COC(=O)CCc1cccc(C(C)=O)c1 + CCl → CCc1cccc(C(C)=O)c1 + COC(=O)CCl
Broken: C-C in COC(=O)CCc1cccc(C(C)=O)c1 75.2, C-Cl in CCl 83.6
Formed: C-C in CCc1cccc(C(C)=O)c1 77.8, C-Cl in COC(=O)CCl 76.2
ΔH = 158.8 - 154.0 = 4.8 kcal/mol

COC(=O)CCc1cccc(C(F)(F)F)c1 + ClCl → Cl + COC(=O)C(Cl)Cc1cccc(C(F)(F)F)c1
Broken: H-C in COC(=O)CCc1cccc(C(F)(F)F)c1 94.6, Cl-Cl in ClCl 57.8
Formed: H-Cl in Cl 103.0, C-Cl in COC(=O)C(Cl)Cc1cccc(C(F)(F)F)c1 75.8
ΔH = 152.4 - 178.8 = -26.4 kcal/mol